## Calculated geometry and vibrations (isolated molecules, Å, at the energy minimum)

### N#C[C@@H]1[C@@H](CNC(=O)O)N(Cc2ccon2)N[C@@H]1Cl, C10H12ClN5O3

Harmonic vibrations (cm^-1): 34, 37, 46, 55, 63, 75, 97, 109, 125, 147, 172, 242, 254, 304, 328, 354, 365, 383, 431, 438, 482, 508, 514, 531, 565, 610, 633, 662, 668, 700, 761, 768, 790, 794, 845, 876, 890, 906, 928, 936, 951, 980, 1016, 1032, 1048, 1074, 1091, 1106, 1123, 1132, 1152, 1155, 1181, 1201, 1239, 1253, 1281, 1299, 1305, 1327, 1336, 1358, 1370, 1383, 1404, 1418, 1451, 1468, 1481, 1496, 1506, 1583, 1610, 1795, 2299, 3026, 3038, 3062, 3079, 3127, 3135, 3141, 3270, 3291, 3499, 3660, 3820
Zero-point energy: 147.9 kcal/mol
Entropy at 298.15 K (vibrations below 60 cm^-1 counted as 60): 573.3 J/(mol K)
Rotational constants (GHz): 0.408, 0.287, 0.198

31
N#C[C@@H]1[C@@H](CNC(=O)O)N(Cc2ccon2)N[C@@H]1Cl
N 0.1186 -1.0452 -3.7932
C 0.1809 -0.2719 -2.9360
C 0.2885 0.6890 -1.8461
C -0.1011 0.1262 -0.4683
C 1.0468 -0.5805 0.2455
N 1.5294 -1.7412 -0.4651
C 2.5317 -1.6451 -1.3650
O 3.1216 -0.6241 -1.6492
O 2.8078 -2.8448 -1.9118
N -0.5187 1.3225 0.2996
C -1.7995 1.1203 0.9878
C -1.6106 0.1473 2.1033
C -0.9299 0.3332 3.3394
C -1.0263 -0.8768 3.9342
O -1.6916 -1.7381 3.1484
N -2.0596 -1.0766 1.9811
N -0.6374 2.4387 -0.6055
C -0.6118 1.9234 -1.9467
Cl -2.2605 1.4683 -2.4774
H 1.3256 1.0322 -1.8111
H -0.9424 -0.5650 -0.5845
H 0.7164 -0.8886 1.2356
H 1.8753 0.1152 0.3651
H 1.0634 -2.6255 -0.3753
H 3.4853 -2.6811 -2.5757
H -2.5788 0.7539 0.3141
H -2.1056 2.0852 1.3839
H -0.4534 1.2226 3.7073
H -0.6906 -1.2691 4.8775
H 0.1807 3.0212 -0.4683
H -0.2539 2.6742 -2.6435

### C=CC#CCOc1ccccc1, C11H10O

Harmonic vibrations (cm^-1): 4, 30, 57, 103, 175, 183, 244, 276, 358, 389, 420, 512, 525, 535, 594, 627, 684, 702, 762, 764, 796, 831, 900, 939, 977, 996, 998, 1014, 1034, 1036, 1047, 1080, 1108, 1170, 1188, 1198, 1259, 1298, 1319, 1339, 1361, 1403, 1451, 1490, 1498, 1534, 1639, 1652, 1657, 2292, 3035, 3113, 3161, 3177, 3184, 3191, 3206, 3212, 3220, 3259
Zero-point energy: 110.4 kcal/mol
Entropy at 298.15 K (vibrations below 60 cm^-1 counted as 60): 442.1 J/(mol K)
Rotational constants (GHz): 1.914, 0.449, 0.393

22
C=CC#CCOc1ccccc1
C -3.5230 -0.6204 -3.0860
C -2.2939 -0.1628 -2.8231
C -1.3780 -0.8203 -1.9508
C -0.5836 -1.3523 -1.2109
C 0.3568 -2.0134 -0.3048
O 1.5238 -1.2538 -0.0476
C 1.4015 -0.1699 0.7752
C 2.5980 0.4755 1.0878
C 2.5893 1.5767 1.9274
C 1.3914 2.0485 2.4617
C 0.2067 1.4045 2.1403
C 0.1982 0.2939 1.2967
H -4.1771 -0.0826 -3.7552
H -3.8886 -1.5337 -2.6403
H -1.9468 0.7536 -3.2823
H -0.1427 -2.2672 0.6336
H 0.7149 -2.9350 -0.7578
H 3.5168 0.0934 0.6673
H 3.5215 2.0676 2.1685
H 1.3860 2.9076 3.1161
H -0.7310 1.7640 2.5403
H -0.7403 -0.1743 1.0440

### C=CCC(=O)CCC#N, C7H9NO

Harmonic vibrations (cm^-1): 36, 60, 72, 95, 127, 218, 248, 358, 366, 402, 523, 540, 564, 686, 785, 855, 907, 947, 947, 966, 1022, 1024, 1058, 1096, 1173, 1187, 1252, 1291, 1313, 1323, 1329, 1408, 1456, 1465, 1478, 1481, 1688, 1774, 2300, 3046, 3056, 3084, 3088, 3118, 3131, 3146, 3166, 3242
Zero-point energy: 91.3 kcal/mol
Entropy at 298.15 K (vibrations below 60 cm^-1 counted as 60): 418.8 J/(mol K)
Rotational constants (GHz): 2.895, 0.772, 0.649

18
C=CCC(=O)CCC#N
C -2.8429 -0.1044 0.6048
C -2.1693 0.0898 -0.5273
C -1.1078 1.1378 -0.7055
C 0.2282 0.4557 -0.9293
O 0.6298 0.1869 -2.0389
C 1.0071 0.0876 0.3123
C 2.2356 -0.7499 -0.0198
C 2.9928 -1.0780 1.1869
N 3.5704 -1.3222 2.1580
H -2.6716 0.5156 1.4751
H -3.5898 -0.8803 0.6857
H -2.3592 -0.5429 -1.3864
H -1.0647 1.7739 0.1791
H -1.3159 1.7471 -1.5840
H 1.2934 1.0119 0.8196
H 0.3407 -0.4400 0.9974
H 1.9411 -1.6736 -0.5149
H 2.8819 -0.2150 -0.7127

### CC(=O)CN(C=O)Cc1ccc(N)cc1, C11H14N2O2

Harmonic vibrations (cm^-1): 35, 46, 60, 70, 86, 136, 158, 185, 234, 263, 294, 299, 329, 376, 387, 412, 420, 437, 488, 507, 549, 564, 612, 651, 682, 747, 778, 785, 832, 845, 858, 871, 949, 958, 961, 973, 1017, 1031, 1033, 1072, 1095, 1146, 1189, 1200, 1215, 1243, 1262, 1312, 1320, 1345, 1358, 1360, 1385, 1396, 1425, 1445, 1465, 1477, 1478, 1484, 1489, 1561, 1634, 1658, 1676, 1740, 1773, 2990, 3041, 3042, 3049, 3099, 3115, 3117, 3161, 3164, 3170, 3182, 3188, 3570, 3674
Zero-point energy: 149.7 kcal/mol
Entropy at 298.15 K (vibrations below 60 cm^-1 counted as 60): 508.3 J/(mol K)
Rotational constants (GHz): 0.998, 0.413, 0.360

29
CC(=O)CN(C=O)Cc1ccc(N)cc1
C 1.2809 -1.8522 -0.1824
C 0.2200 -2.0784 0.8561
O -0.6760 -2.8811 0.7198
C 0.3298 -1.3018 2.1657
N 0.8303 0.0511 2.0647
C 2.1478 0.2949 2.2670
O 2.9866 -0.5565 2.4918
C -0.0987 1.1227 1.7296
C -0.5500 1.0787 0.2951
C -1.6662 0.3390 -0.0870
C -2.0196 0.2113 -1.4231
C -1.2635 0.8353 -2.4169
N -1.6457 0.7576 -3.7539
C -0.1529 1.5959 -2.0379
C 0.1953 1.7087 -0.7008
H 1.0927 -0.9001 -0.6816
H 2.2639 -1.7921 0.2849
H 1.2434 -2.6551 -0.9121
H -0.6510 -1.2992 2.6393
H 1.0282 -1.8584 2.7944
H 2.3910 1.3660 2.2097
H -0.9589 1.0526 2.3984
H 0.4062 2.0662 1.9368
H -2.2614 -0.1648 0.6644
H -2.8845 -0.3772 -1.6990
H -2.1903 -0.0559 -3.9858
H -0.8988 0.9031 -4.4121
H 0.4334 2.0997 -2.7956
H 1.0680 2.2902 -0.4292

### C#C[C@@H]1SC[C@@]1(C)/N=N/[C@]12NC[C@@H](C(C)C)[C@@H]1NCO2, C14H22N4OS

Harmonic vibrations (cm^-1): 15, 30, 48, 59, 84, 110, 120, 130, 139, 153, 172, 199, 232, 237, 250, 260, 268, 298, 316, 328, 340, 356, 395, 430, 436, 444, 458, 496, 539, 569, 586, 608, 637, 644, 654, 697, 720, 739, 777, 784, 815, 856, 884, 894, 898, 915, 925, 935, 966, 967, 977, 987, 1000, 1011, 1024, 1030, 1058, 1061, 1068, 1112, 1146, 1165, 1174, 1180, 1200, 1205, 1210, 1215, 1219, 1254, 1258, 1265, 1267, 1298, 1310, 1340, 1350, 1356, 1384, 1390, 1399, 1406, 1408, 1424, 1434, 1457, 1486, 1490, 1496, 1497, 1499, 1500, 1513, 1516, 1520, 1529, 1618, 2170, 3004, 3015, 3025, 3027, 3031, 3040, 3043, 3076, 3077, 3088, 3088, 3096, 3101, 3112, 3122, 3129, 3134, 3143, 3145, 3461, 3501, 3540
Zero-point energy: 222.6 kcal/mol
Entropy at 298.15 K (vibrations below 60 cm^-1 counted as 60): 609.1 J/(mol K)
Rotational constants (GHz): 0.490, 0.201, 0.189

42
C#C[C@@H]1SC[C@@]1(C)/N=N/[C@]12NC[C@@H](C(C)C)[C@@H]1NCO2
C 0.7762 1.2806 -3.9293
C -0.3192 1.1779 -3.4354
C -1.6316 1.0588 -2.8396
S -2.9721 2.1168 -3.5392
C -3.3027 2.1632 -1.7386
C -1.8756 1.6796 -1.4398
C -0.9420 2.8285 -1.1123
N -1.8371 0.7569 -0.2987
N -1.2073 -0.2787 -0.5254
C -1.1888 -1.2398 0.6427
N -1.4687 -0.6540 1.9017
C -0.1708 -0.0182 2.2986
C 0.9373 -0.5292 1.3177
C 2.2870 -0.7588 1.9828
C 2.8256 0.5346 2.5833
C 3.2834 -1.3450 0.9898
C 0.2159 -1.7611 0.8136
N 0.4137 -2.5431 -0.3974
C -0.8895 -3.1945 -0.4742
O -1.9029 -2.3395 0.1698
H 1.7370 1.3713 -4.3717
H -1.9537 0.0188 -2.8452
H -4.0571 1.4327 -1.4549
H -3.5563 3.1465 -1.3529
H -0.9965 3.5813 -1.8971
H 0.0849 2.4730 -1.0398
H -1.2363 3.2747 -0.1633
H -2.1970 0.0437 1.8252
H -0.2457 1.0692 2.2784
H 0.0760 -0.3230 3.3167
H 1.0639 0.1884 0.4995
H 2.1324 -1.4820 2.7915
H 2.1509 0.9489 3.3321
H 3.7920 0.3678 3.0583
H 2.9638 1.2849 1.8017
H 3.4593 -0.6411 0.1730
H 2.9165 -2.2747 0.5575
H 4.2411 -1.5395 1.4723
H 0.1553 -2.4726 1.6443
H 0.4988 -1.9054 -1.1820
H -1.1817 -3.3743 -1.5046
H -0.8783 -4.1239 0.0911